## Conformers (calculated, gas phase, atoms numbered as in the SMILES, hydrogens last, ±0.1 kcal/mol)

### C[Si](C)(C)[C@H]1C[C@H]2NNC[C@H]2N[C@@H]2CCC[C@H]21

| conformer | shape | relative energy (kcal/mol) |
| --- | --- | --- |
| 1 | C1-Si2-C5-C6 -80° | 0.00 |
| 2 | C1-Si2-C5-C6 40° | 3.76 |
| 3 | C1-Si2-C5-C6 -80° | 5.38 |
| 4 | C1-Si2-C5-C6 64° | 7.91 |

### C[Si](C)(C)[C@H]1C[C@H]2NNC[C@@H]2N[C@H]2CCC[C@@H]12

| conformer | shape | relative energy (kcal/mol) |
| --- | --- | --- |
| 1 | C1-Si2-C5-C6 -50° | 0.00 |
| 2 | C1-Si2-C5-C6 73° | 0.27 |
| 3 | C1-Si2-C5-C6 -170° | 0.34 |
| 4 | C1-Si2-C5-C6 -167° | 1.49 |
| 5 | C1-Si2-C5-C6 20° | 6.45 |

### CN[C@]12[C@H](Cl)CCCC[C@H]3NCCCCC[C@@]31ON(C(C)C)[C@H]2N

| conformer | shape | relative energy (kcal/mol) |
| --- | --- | --- |
| 1 | C1-N2-C3-C4 -46°; O18-N19-C20-C21 176°; N19-C23-N24-H58 37° | 0.00 |
| 2 | C1-N2-C3-C4 -49°; O18-N19-C20-C21 -64°; N19-C23-N24-H58 36° | 1.28 |
| 3 | C1-N2-C3-C4 -51°; O18-N19-C20-C21 177°; N19-C23-N24-H58 35° | 3.33 |
| 4 | C1-N2-C3-C4 57°; O18-N19-C20-C21 -175°; N19-C23-N24-H58 -69° | 3.71 |